# Geometry, calculated (gas phase, Å, at the energy minimum)

16
C6H7ClN2
C 0.125 0.595 0.953
H -2.138 1.628 -0.486
C 0.041 -0.111 -0.255
H -3.004 0.450 -1.465
Cl 1.173 -1.794 -2.055
H -1.069 -0.725 -1.820
H 1.349 1.065 2.639
H 3.142 -1.479 -0.048
C -2.281 0.562 -0.663
H -0.700 1.200 1.296
C 2.282 -0.886 0.234
C 1.284 0.515 1.709
N 2.360 -0.204 1.380
H -2.692 0.112 0.244
C 1.174 -0.869 -0.591
N -1.044 -0.059 -1.071
SMILES: CNc1ccncc1Cl

22
C7H10N2O2S
C -0.188 -0.874 0.419
H 1.460 0.382 -1.121
C -2.767 -0.313 -0.120
H 2.893 -0.195 2.346
C -0.437 0.152 -0.521
H -0.303 2.610 -1.848
H 1.200 -0.075 2.914
H -2.083 1.185 -1.475
S 1.436 -1.297 0.919
H -0.228 1.293 -3.032
C 0.295 1.771 -2.199
H -1.032 -2.350 1.705
C -1.792 0.421 -0.771
C 1.861 -0.014 2.055
N -2.534 -1.299 0.756
H -3.809 -0.101 -0.321
O 2.311 -1.160 -0.219
C -1.251 -1.555 1.005
N 0.565 0.848 -1.119
O 1.393 -2.533 1.637
H 1.768 0.945 1.549
H 1.243 2.159 -2.560
SMILES: CNc1ccncc1S(C)(=O)=O

15
C5H7N3
C -0.532 -0.388 -0.777
C 0.005 0.146 0.406
H 1.797 1.221 -1.485
H 1.542 0.969 1.382
H 3.102 1.131 -0.306
H -2.286 -1.317 -1.574
C -1.926 -0.364 1.484
H 0.020 -0.406 -1.703
N -2.541 -0.892 0.428
N -0.703 0.151 1.546
H 2.402 -0.356 -0.952
H -2.488 -0.351 2.409
N 1.243 0.685 0.468
C 2.178 0.663 -0.629
C -1.813 -0.892 -0.698
SMILES: CNc1ccncn1

14
C4H6N4
H 1.754 0.142 -1.404
H 1.377 1.733 0.984
N -0.441 -0.720 -1.709
N -1.654 -1.211 -1.812
H -0.585 0.346 1.492
C -2.124 -0.632 0.349
H 1.938 0.105 1.405
C 1.889 0.847 0.605
H 2.901 1.132 0.339
C -0.876 -0.092 0.550
N -2.514 -1.182 -0.809
N 1.231 0.328 -0.568
C -0.027 -0.156 -0.555
H -2.869 -0.640 1.133
SMILES: CNc1ccnnn1

13
C4H6N2O
H -2.293 -1.455 -1.253
H 0.047 -1.586 -1.403
C 1.663 1.208 1.123
N -0.353 -1.103 -0.617
C -1.727 -0.667 -0.765
H -1.819 0.254 -1.345
H -0.582 1.341 1.051
O 1.814 -0.537 -0.128
C 0.335 0.857 0.776
H 2.002 2.027 1.736
N 2.560 0.412 0.607
H -2.160 -0.502 0.220
C 0.513 -0.248 -0.004
SMILES: CNc1ccno1

13
C4H6N2S
H 1.126 2.742 1.405
C 0.599 0.798 0.487
H -1.612 -1.100 -1.030
N -0.649 -0.873 -0.853
C -0.447 0.366 -0.296
C 0.436 2.170 0.799
C 0.155 -1.974 -0.360
S -1.507 1.697 -0.562
N -0.628 2.784 0.328
H 0.063 -2.112 0.721
H 1.418 0.184 0.822
H -0.156 -2.886 -0.863
H 1.201 -1.795 -0.599
SMILES: CNc1ccns1